Geometry, computed (isolated molecules, Å, at the energy minimum)

CC(=O)c1nc(C(=O)Oc2cnn[nH]2)n[nH]1, C7H6N6O3

Rotational constants (GHz): 2.297, 0.209, 0.192

22
CC(=O)c1nc(C(=O)Oc2cnn[nH]2)n[nH]1
C 1.342 -2.459 3.499
C 0.751 -3.012 2.244
O 0.564 -4.190 2.025
C 0.366 -2.036 1.193
N 0.475 -0.722 1.216
C -0.028 -0.368 0.007
C -0.109 1.045 -0.419
O 0.251 1.973 0.250
O -0.641 1.137 -1.657
C -0.799 2.357 -2.242
C -1.321 2.620 -3.478
N -1.289 3.967 -3.657
N -0.779 4.535 -2.603
N -0.474 3.560 -1.728
N -0.437 -1.380 -0.753
N -0.176 -2.431 0.024
H 0.639 -1.765 3.960
H 2.236 -1.884 3.261
H 1.577 -3.273 4.176
H -1.702 1.942 -4.217
H -0.068 3.754 -0.830
H -0.376 -3.372 -0.272

CC(=O)c1nc(C(F)(F)F)cc2ccccc12, C12H8F3NO

Rotational constants (GHz): 0.667, 0.371, 0.250

25
CC(=O)c1nc(C(F)(F)F)cc2ccccc12
C -2.821 1.739 1.104
C -1.678 0.873 1.555
O -1.549 0.540 2.715
C -0.684 0.455 0.495
N -0.802 1.129 -0.628
C 0.048 0.866 -1.642
C -0.168 1.720 -2.863
F 0.682 1.394 -3.844
F 0.015 3.014 -2.590
F -1.405 1.585 -3.343
C 1.027 -0.084 -1.588
C 1.170 -0.838 -0.401
C 2.159 -1.843 -0.289
C 2.280 -2.562 0.871
C 1.416 -2.303 1.955
C 0.448 -1.333 1.876
C 0.301 -0.570 0.689
H -3.481 1.902 1.949
H -3.355 1.269 0.280
H -2.442 2.687 0.726
H 1.679 -0.263 -2.430
H 2.810 -2.031 -1.132
H 3.035 -3.330 0.957
H 1.518 -2.878 2.864
H -0.201 -1.136 2.712

CC(=O)c1nc(/C=C/c2ccc(NN)c3c2CN3C(C)=O)ns1, C15H15N5O2S

Rotational constants (GHz): 0.541, 0.087, 0.075

38
CC(=O)c1nc(/C=C/c2ccc(NN)c3c2CN3C(C)=O)ns1
C 6.034 0.842 2.727
C 5.250 0.509 3.959
O 5.727 0.437 5.071
C 3.792 0.255 3.781
N 3.156 0.312 2.641
C 1.833 0.025 2.866
C 0.863 0.012 1.786
C 1.184 0.279 0.508
C 0.249 0.278 -0.600
C 0.666 0.569 -1.911
C -0.192 0.578 -3.012
C -1.568 0.301 -2.906
N -2.466 0.353 -3.944
N -2.024 0.298 -5.276
C -1.952 0.009 -1.599
C -1.110 -0.006 -0.510
C -2.273 -0.385 0.399
N -3.110 -0.306 -0.839
C -4.253 -0.935 -1.215
C -5.103 -1.462 -0.091
O -4.559 -1.048 -2.394
N 1.453 -0.243 4.107
S 2.764 -0.147 5.088
H 5.610 1.724 2.249
H 5.953 0.026 2.010
H 7.071 1.012 2.997
H -0.150 -0.229 2.080
H 2.217 0.514 0.277
H 1.710 0.799 -2.078
H 0.219 0.823 -3.982
H -3.325 -0.155 -3.780
H -1.671 1.207 -5.542
H -1.268 -0.373 -5.370
H -2.234 -1.387 0.824
H -2.558 0.347 1.152
H -5.005 -0.864 0.812
H -4.794 -2.483 0.135
H -6.138 -1.483 -0.417